Enthalpies of homolysis, computed (isolated molecules, 298.15 K, some bonds left out, machine-learned potential, ±0.5 kcal/mol)

**C=CC(OC=Cc1ccc(C#N)cc1)B(O)O**

bond: radicals formed; enthalpy of homolysis (kcal/mol)
B-O: C=CC([B]O)OC=Cc1ccc(C#N)cc1 + [OH]; 151.3
C-C: C=CC(OC=Cc1cc[c]cc1)B(O)O + [C]#N; 134.5
C-C: [CH]=COC(C=C)B(O)O + N#Cc1cc[c]cc1; 118.5
C-H: C=CC(OC=Cc1c[c]c(C#N)cc1)B(O)O + [H]; 114.0
C-H: C=CC(OC=Cc1[c]cc(C#N)cc1)B(O)O + [H]; 111.3
C-H: [CH]=CC(OC=Cc1ccc(C#N)cc1)B(O)O + [H]; 111.2
C-H: C=[C]C(OC=Cc1ccc(C#N)cc1)B(O)O + [H]; 108.7
C-H: C=CC(O[C]=Cc1ccc(C#N)cc1)B(O)O + [H]; 108.5
C-H: C=CC(OC=[C]c1ccc(C#N)cc1)B(O)O + [H]; 103.4
C-O: C=CC([O])B(O)O + [CH]=Cc1ccc(C#N)cc1; 96.4
C-C: [CH]=C + N#Cc1ccc(C=CO[CH]B(O)O)cc1; 89.9
C-B: C=C[CH]OC=Cc1ccc(C#N)cc1 + O[B]O; 85.6
C-H: C=C[C](OC=Cc1ccc(C#N)cc1)B(O)O + [H]; 78.2
C-O: C=C[CH]B(O)O + N#Cc1ccc(C=C[O])cc1; 39.4

**CC(=O)CC(=O)OCCO**

O-H: CC(=O)CC(=O)OCC[O] + [H]; 108.8
C-O: CC(=O)C[C]=O + [O]CCO; 102.0
C-H: CC(=O)CC(=O)O[CH]CO + [H]; 102.0
C-O: [CH2]COC(=O)CC(C)=O + [OH]; 98.0
C-H: [CH2]C(=O)CC(=O)OCCO + [H]; 96.5
C-H: CC(=O)[CH]C(=O)OCCO + [H]; 94.7
C-H: CC(=O)CC(=O)OC[CH]O + [H]; 94.1
C-O: CC(=O)CC([O])=O + [CH2]CO; 93.7
C-C: [CH2]OC(=O)CC(C)=O + [CH2]O; 90.0
C-C: [CH2]C(C)=O + O=[C]OCCO; 88.5
C-C: [CH3] + O=[C]CC(=O)OCCO; 86.6
C-C: C[C]=O + [CH2]C(=O)OCCO; 80.4

**CN(C)C1CCN(CO)C1**

O-H: CN(C)C1CCN(C[O])C1 + [H]; 104.9
C-H: CN(C)C1[CH]CN(CO)C1 + [H]; 98.8
C-H: CN(C)C1CCN([CH]O)C1 + [H]; 93.7
C-H: [CH2]N(C)C1CCN(CO)C1 + [H]; 93.5
C-H: CN(C)C1C[CH]N(CO)C1 + [H]; 91.7
C-H: CN(C)[C]1CCN(CO)C1 + [H]; 91.0
C-H: CN(C)C1[CH]N(CO)CC1 + [H]; 90.0
C-O: [CH2]N1CCC(N(C)C)C1 + [OH]; 89.7
C-N: CN(C)C1CC[N]C1 + [CH2]O; 79.0
C-N: [CH3] + C[N]C1CCN(CO)C1; 78.0
C-N: C[N]C + OCN1C[CH]CC1; 77.5

**COC(=O)C1C=C1C(C)=O**

C-H: COC(=O)C1[C]=C1C(C)=O + [H]; 110.3
C-O: C[O] + CC(=O)C1=CC1[C]=O; 101.1
C-H: [CH2]OC(=O)C1C=C1C(C)=O + [H]; 99.5
C-H: [CH2]C(=O)C1=CC1C(=O)OC + [H]; 96.1
C-H: COC(=O)[C]1C=C1C(C)=O + [H]; 95.9
C-C: COC(=O)C1[C]=C1 + C[C]=O; 95.0
C-O: [CH3] + CC(=O)C1=CC1C([O])=O; 87.9
C-C: CO[C]=O + CC(=O)C1=C[CH]1; 87.8
C-C: COC(=O)C1C=C1[C]=O + [CH3]; 86.6